# Bond lengths and angles, calculated (gas phase, atoms numbered as in the SMILES, hydrogens last)

## C[C@@H]1N[C@]1(/N=N/c1noc(S(C)(=O)=O)c1F)C(N)=O

bond: length (Å)
- C1-C2: 1.497
- C2-N3: 1.464
- N3-C4: 1.456
- C4-N5: 1.439
- N5=N6: 1.249
- N6-C7: 1.403
- C7:N8: 1.312
- N8:O9: 1.375
- O9:C10: 1.351
- C10-S11: 1.763
- S11-C12: 1.760
- S11=O13: 1.425
- S11=O14: 1.425
- C10:C15: 1.356
- C15-F16: 1.306
- C4-C17: 1.512
- C17-N18: 1.351
- C17=O19: 1.212
- C4-C2: 1.495
- C15:C7: 1.428

angle: value (degrees)
- C1-C2-N3: 118.4
- C1-C2-C4: 122.6
- N3-C2-C4: 59.0
- C2-N3-C4: 61.6
- N3-C4-N5: 120.6
- N3-C4-C17: 118.3
- N3-C4-C2: 59.5
- N5-C4-C17: 112.0
- N5-C4-C2: 116.8
- C17-C4-C2: 120.5
- C4-N5-N6: 112.2
- N5-N6-C7: 112.6
- N6-C7-N8: 116.8
- N6-C7-C15: 132.4

## C[C@@H]1N[C@]1(/N=N\c1noc(S(C)(=O)=O)c1F)C(N)=O

bond: length (Å)
- C1-C2: 1.497
- C2-N3: 1.469
- N3-C4: 1.459
- C4-N5: 1.461
- N5=N6: 1.242
- N6-C7: 1.421
- C7:N8: 1.306
- N8:O9: 1.391
- O9:C10: 1.352
- C10-S11: 1.759
- S11-C12: 1.761
- S11=O13: 1.426
- S11=O14: 1.425
- C10:C15: 1.353
- C15-F16: 1.307
- C4-C17: 1.514
- C17-N18: 1.345
- C17=O19: 1.219
- C4-C2: 1.488
- C15:C7: 1.420

angle: value (degrees)
- C1-C2-N3: 119.0
- C1-C2-C4: 123.4
- N3-C2-C4: 59.1
- C2-N3-C4: 61.1
- N3-C4-N5: 113.7
- N3-C4-C17: 115.8
- N3-C4-C2: 59.8
- N5-C4-C17: 115.0
- N5-C4-C2: 115.9
- C17-C4-C2: 124.4
- C4-N5-N6: 121.3
- N5-N6-C7: 122.1
- N6-C7-N8: 123.4
- N6-C7-C15: 124.6

## C[C@@H]1CN[C@@H](CN)C[C@@H]1[Si](C)(C)C

bond: length (Å)
- C1-C2: 1.522
- C2-C3: 1.523
- C3-N4: 1.460
- N4-C5: 1.459
- C5-C6: 1.519
- C6-N7: 1.465
- C5-C8: 1.520
- C8-C9: 1.537
- C9-Si10: 1.903
- Si10-C11: 1.875
- Si10-C12: 1.874
- Si10-C13: 1.874
- C9-C2: 1.540

angle: value (degrees)
- C1-C2-C3: 110.7
- C1-C2-C9: 113.9
- C3-C2-C9: 110.6
- C2-C3-N4: 110.9
- C3-N4-C5: 112.2
- N4-C5-C6: 109.0
- N4-C5-C8: 109.0
- C6-C5-C8: 110.9
- C5-C6-N7: 111.0
- C5-C8-C9: 112.1
- C8-C9-Si10: 113.8
- C8-C9-C2: 107.9
- Si10-C9-C2: 118.7
- C9-Si10-C11: 116.6

## C[C@@H]1CN[C@H](CN)C[C@H]1[Si](C)(C)C

bond: length (Å)
- C1-C2: 1.522
- C2-C3: 1.529
- C3-N4: 1.458
- N4-C5: 1.467
- C5-C6: 1.523
- C6-N7: 1.458
- C5-C8: 1.531
- C8-C9: 1.539
- C9-Si10: 1.894
- Si10-C11: 1.873
- Si10-C12: 1.872
- Si10-C13: 1.872
- C9-C2: 1.538

angle: value (degrees)
- C1-C2-C3: 109.4
- C1-C2-C9: 113.5
- C3-C2-C9: 109.9
- C2-C3-N4: 115.3
- C3-N4-C5: 113.5
- N4-C5-C6: 109.5
- N4-C5-C8: 113.1
- C6-C5-C8: 112.3
- C5-C6-N7: 109.1
- C5-C8-C9: 113.6
- C8-C9-Si10: 110.5
- C8-C9-C2: 109.0
- Si10-C9-C2: 115.1
- C9-Si10-C11: 111.7

## CC(=O)CC(C)(C)[C@@H]1CCC[C@@H](C[C@@H]2CCCN[C@H]2NO)C1

bond: length (Å)
- C1-C2: 1.510
- C2=O3: 1.212
- C2-C4: 1.515
- C4-C5: 1.537
- C5-C6: 1.531
- C5-C7: 1.532
- C5-C8: 1.551
- C8-C9: 1.532
- C9-C10: 1.528
- C10-C11: 1.526
- C11-C12: 1.531
- C12-C13: 1.531
- C13-C14: 1.528
- C14-C15: 1.527
- C15-C16: 1.530
- C16-C17: 1.534
- C17-N18: 1.457
- N18-C19: 1.453
- C19-N20: 1.468
- N20-O21: 1.443
- C12-C22: 1.532
- C22-C8: 1.531
- C19-C14: 1.540

angle: value (degrees)
- C1-C2-O3: 121.1
- C1-C2-C4: 115.2
- O3-C2-C4: 123.7
- C2-C4-C5: 118.4
- C4-C5-C6: 106.6
- C4-C5-C7: 109.0
- C4-C5-C8: 111.0
- C6-C5-C7: 108.3
- C6-C5-C8: 111.9
- C7-C5-C8: 109.9
- C5-C8-C9: 114.3
- C5-C8-C22: 113.1
- C9-C8-C22: 108.4
- C8-C9-C10: 111.4

## CC(=O)CC(C)(C)[C@@H]1CCC[C@@H](C[C@H]2CCCN[C@@H]2NO)C1

bond: length (Å)
- C1-C2: 1.503
- C2=O3: 1.219
- C2-C4: 1.513
- C4-C5: 1.549
- C5-C6: 1.529
- C5-C7: 1.533
- C5-C8: 1.547
- C8-C9: 1.528
- C9-C10: 1.534
- C10-C11: 1.536
- C11-C12: 1.528
- C12-C13: 1.531
- C13-C14: 1.531
- C14-C15: 1.528
- C15-C16: 1.528
- C16-C17: 1.537
- C17-N18: 1.456
- N18-C19: 1.453
- C19-N20: 1.469
- N20-O21: 1.435
- C12-C22: 1.538
- C22-C8: 1.543
- C19-C14: 1.544

angle: value (degrees)
- C1-C2-O3: 121.3
- C1-C2-C4: 117.9
- O3-C2-C4: 120.7
- C2-C4-C5: 117.7
- C4-C5-C6: 111.0
- C4-C5-C7: 106.0
- C4-C5-C8: 113.3
- C6-C5-C7: 107.4
- C6-C5-C8: 109.9
- C7-C5-C8: 108.9
- C5-C8-C9: 114.9
- C5-C8-C22: 113.8
- C9-C8-C22: 109.2
- C8-C9-C10: 109.9